Heats of reaction (calculated, isolated molecules, 298.15 K, ±0.9 kcal/mol)

reaction	type	ΔH (kcal/mol)	ΔG (kcal/mol)	log10 K
C#Cc1ccc2ccc(C(F)(F)F)nc2c1 + nitric acid (O[N+](=O)[O-]) → C#Cc1cc([N+](=O)[O-])c2ccc(C(F)(F)F)nc2c1 + water (O)	nitration of the aromatic ring with nitric acid	-24.9	-23.5	17.2
C#Cc1ccc2ccc(C(N)=O)cc2n1 + water (O) → C#Cc1ccc2ccc(C(=O)O)cc2n1 + ammonia (N)	hydrolysis of the C(=O)-N bond	0.5	0.7	-0.5